Heats of reaction, calculated (gas phase, 298.15 K, from a machine-learned potential, ±3 kJ/mol)

{"reaction": "N#Cc1ccc(CO)[nH]1 + nitric acid (O[N+](=O)[O-]) -> N#Cc1cc([N+](=O)[O-])c(CO)[nH]1 + water (O)", "reaction_enthalpy_kj_per_mol": -127}
{"reaction": "CN(C)C12CCCC1CCO2 + chlorine (ClCl) -> CN(C)C12CCCC1C(Cl)CO2 + hydrogen chloride (Cl)", "reaction_enthalpy_kj_per_mol": -129}
{"reaction": "CCc1nc(OC(C)=O)c[nH]1 + water (O) -> acetic acid (CC(=O)O) + CCc1nc(O)c[nH]1", "reaction_enthalpy_kj_per_mol": -9}